# Heats of reaction (calculated, isolated molecules, 298.15 K, ±0.6 kcal/mol)

{"reaction": "C#CCC(O)=CC#CC + water, O = C#CCC(O)C(O)C#CC", "heat_of_reaction_kcal_per_mol": 0.0}
{"reaction": "C#CCC(O)=CC#CC + 1,3-butadiene, C=CC=C = C#CCC1(O)CC=CCC1C#CC", "heat_of_reaction_kcal_per_mol": -33.8}
{"reaction": "C#CCC(O)=CC#CC + chlorine, ClCl = C#CCC(O)=CC#CCCl + hydrogen chloride, Cl", "heat_of_reaction_kcal_per_mol": -24.3}
{"reaction": "C#CCC(O)=CC#CC + hydrogen, [H][H] = C#CCC(O)=CC=CC", "heat_of_reaction_kcal_per_mol": -36.2}
{"reaction": "CC(=O)NCN(C)C=O + hydrogen peroxide, OO = CC(=O)NCN(C)C(=O)O + water, O", "heat_of_reaction_kcal_per_mol": -82.1}
{"reaction": "CC(=O)NCN(C)C=O + methane, C = ethane, CC + CN(C=O)CNC=O", "heat_of_reaction_kcal_per_mol": 9.2}
{"reaction": "CC(=O)NCN(C)C=O + water, O = acetic acid, CC(=O)O + CN(C=O)CN", "heat_of_reaction_kcal_per_mol": 6.6}
{"reaction": "CC(=O)NCN(C)C=O + water, O = CNCNC(C)=O + formic acid, O=CO", "heat_of_reaction_kcal_per_mol": 10.4}
{"reaction": "Fc1ccncc1 + nitric acid, O[N+](=O)[O-] = O=[N+]([O-])c1cc(F)ccn1 + water, O", "heat_of_reaction_kcal_per_mol": -27.2}
{"reaction": "Fc1ccncc1 + nitric acid, O[N+](=O)[O-] = O=[N+]([O-])c1cnccc1F + water, O", "heat_of_reaction_kcal_per_mol": -21.2}
{"reaction": "Fc1ccncc1 + chlorine, ClCl = Fc1ccnc(Cl)c1 + hydrogen chloride, Cl", "heat_of_reaction_kcal_per_mol": -30.0}
{"reaction": "Fc1ccncc1 + chlorine, ClCl = Fc1ccncc1Cl + hydrogen chloride, Cl", "heat_of_reaction_kcal_per_mol": -25.8}
{"reaction": "COCSCC(C)=O + hydrogen peroxide, OO = COCS(=O)CC(C)=O + water, O", "heat_of_reaction_kcal_per_mol": -48.2}
{"reaction": "COCSCC(C)=O + methanol, CO = COCSCC(C)(O)OC", "heat_of_reaction_kcal_per_mol": -9.1}
{"reaction": "COCSCC(C)=O + chlorine, ClCl = COC(Cl)SCC(C)=O + hydrogen chloride, Cl", "heat_of_reaction_kcal_per_mol": -29.8}
{"reaction": "COCSCC(C)=O + hydroxylamine, NO = COCSCC(C)=NO + water, O", "heat_of_reaction_kcal_per_mol": -10.2}
{"reaction": "C=Cc1cnncn1 + hydrogen chloride, Cl = CC(Cl)c1cnncn1", "heat_of_reaction_kcal_per_mol": -13.0}
{"reaction": "C=Cc1cnncn1 + water, O = CC(O)c1cnncn1", "heat_of_reaction_kcal_per_mol": -10.5}
{"reaction": "C=Cc1cnncn1 + hydrogen bromide, Br = BrCCc1cnncn1", "heat_of_reaction_kcal_per_mol": -15.1}
{"reaction": "C=Cc1cnncn1 + water, O = OCCc1cnncn1", "heat_of_reaction_kcal_per_mol": -8.6}
{"reaction": "C#CCN(C=O)CO + water, O = C#CCNCO + formic acid, O=CO", "heat_of_reaction_kcal_per_mol": 6.1}
{"reaction": "C#CCN(C=O)CO = C#CCN(C=O)C=O + hydrogen, [H][H]", "heat_of_reaction_kcal_per_mol": 9.0}
{"reaction": "C#CCN(C=O)CO + methane, C = propyne, C#CC + CN(C=O)CO", "heat_of_reaction_kcal_per_mol": 0.3}
{"reaction": "C#CCN(C=O)CO + hydrogen, [H][H] = C=CCN(C=O)CO", "heat_of_reaction_kcal_per_mol": -42.9}
{"reaction": "CN=C(C)C(C)=O + methane, C = acetone, CC(C)=O + CC=NC", "heat_of_reaction_kcal_per_mol": 4.4}
{"reaction": "CN=C(C)C(C)=O + hydrogen, [H][H] = CNC(C)C(C)=O", "heat_of_reaction_kcal_per_mol": -19.3}
{"reaction": "CN=C(C)C(C)=O + water, O = CN=C(C)C(C)(O)O", "heat_of_reaction_kcal_per_mol": -6.4}
{"reaction": "CN=C(C)C(C)=O + chlorine, ClCl = CC(=O)C(C)=NCCl + hydrogen chloride, Cl", "heat_of_reaction_kcal_per_mol": -27.6}
{"reaction": "CC(C)(C)CC(O)CO + chlorine, ClCl = CC(C)(C)CC(O)C(O)Cl + hydrogen chloride, Cl", "heat_of_reaction_kcal_per_mol": -35.3}
{"reaction": "CC(C)(C)CC(O)CO = CC(C)(C)C=CCO + water, O", "heat_of_reaction_kcal_per_mol": 10.6}
{"reaction": "CC(C)(C)CC(O)CO + methane, C = ethane, CC + CC(C)CC(O)CO", "heat_of_reaction_kcal_per_mol": 3.7}
{"reaction": "CC(C)(C)CC(O)CO = CC(C)(C)CC=CO + water, O", "heat_of_reaction_kcal_per_mol": 6.2}
{"reaction": "NCc1nccs1 + chlorine, ClCl = NC(Cl)c1nccs1 + hydrogen chloride, Cl", "heat_of_reaction_kcal_per_mol": -32.9}
{"reaction": "NCc1nccs1 + methane, C = methylamine, CN + Cc1nccs1", "heat_of_reaction_kcal_per_mol": 3.9}
{"reaction": "NCc1nccs1 + chlorine, ClCl = NCc1nc(Cl)cs1 + hydrogen chloride, Cl", "heat_of_reaction_kcal_per_mol": -27.8}
{"reaction": "NCc1nccs1 + nitric acid, O[N+](=O)[O-] = NCc1ncc([N+](=O)[O-])s1 + water, O", "heat_of_reaction_kcal_per_mol": -24.1}
{"reaction": "O=C(O)N1CCCNC1 + methanol, CO = COC(=O)N1CCCNC1 + water, O", "heat_of_reaction_kcal_per_mol": -4.0}
{"reaction": "O=C(O)N1CCCNC1 + chlorine, ClCl = O=C(O)N1CCC(Cl)NC1 + hydrogen chloride, Cl", "heat_of_reaction_kcal_per_mol": -31.4}
{"reaction": "O=C(O)N1CCCNC1 + methylamine, CN = CNC(=O)N1CCCNC1 + water, O", "heat_of_reaction_kcal_per_mol": -2.0}
{"reaction": "O=C(O)N1CCCNC1 + chlorine, ClCl = O=C(O)N1CCCNC1Cl + hydrogen chloride, Cl", "heat_of_reaction_kcal_per_mol": -34.7}
{"reaction": "C=CCC(=O)OCOC + bromine, BrBr = COCOC(=O)CC(Br)CBr", "heat_of_reaction_kcal_per_mol": -28.9}
{"reaction": "C=CCC(=O)OCOC + water, O = COCOC(=O)CCCO", "heat_of_reaction_kcal_per_mol": -10.4}
{"reaction": "C=CCC(=O)OCOC + water, O = COCOC(=O)CC(C)O", "heat_of_reaction_kcal_per_mol": -15.1}
{"reaction": "C=CCC(=O)OCOC + methane, C = propene, C=CC + COCOC(C)=O", "heat_of_reaction_kcal_per_mol": 1.8}
{"reaction": "CS(=O)CCO[N+](=O)[O-] + methane, C = ethyl nitrate, CCO[N+](=O)[O-] + dimethyl sulfoxide, CS(C)=O", "heat_of_reaction_kcal_per_mol": 1.2}
{"reaction": "CS(=O)CCO[N+](=O)[O-] + chlorine, ClCl = CS(=O)CC(Cl)O[N+](=O)[O-] + hydrogen chloride, Cl", "heat_of_reaction_kcal_per_mol": -28.3}
{"reaction": "CS(=O)CCO[N+](=O)[O-] + water, O = CS(=O)CCO + nitric acid, O[N+](=O)[O-]", "heat_of_reaction_kcal_per_mol": 2.5}
{"reaction": "CS(=O)CCO[N+](=O)[O-] + chlorine, ClCl = O=[N+]([O-])OCCS(=O)CCl + hydrogen chloride, Cl", "heat_of_reaction_kcal_per_mol": -24.8}